Enthalpies of isomers of C9H15BN2O2 (computed, gas phase, 298.15 K, machine-learned potential, ±0.01 eV):

{"isomer": "C[C@H]1CCN(B(O)O)[C@@H]2CC[C@@]12C#N", "relative_enthalpy_ev": 0.459}
{"isomer": "C[C@H]1CCN(B(O)O)[C@H]2CC[C@]12C#N", "relative_enthalpy_ev": 0.380}
{"isomer": "C[C@H]1CCN(B(O)O)[C@H]2CC[C@@]12C#N", "relative_enthalpy_ev": 0.102}
{"isomer": "C[C@H]1CCN(B(O)O)[C@@H]2CC[C@]12C#N", "relative_enthalpy_ev": 0.000}